## Enthalpies of isomers, calculated (gas phase, 298.15 K)

### C8H12BrNO2 (±0.9 kJ/mol)

| isomer | ΔH relative to the lowest isomer listed (kJ/mol) |
| --- | --- |
| CC(=O)N[C@H]1C[C@H](Br)CCC1=O | 0.0 |
| CC(=O)N[C@H]1C[C@@H](Br)CCC1=O | 1.3 |

### C12H14O (±1 kJ/mol)

| isomer | ΔH relative to the lowest isomer listed (kJ/mol) |
| --- | --- |
| O/C(=C/c1ccccc1)CC1CC1 | 9.9 |
| O/C(=C\c1ccccc1)CC1CC1 | 0.0 |

### C6H10F3NOS (±2 kJ/mol)

| isomer | ΔH relative to the lowest isomer listed (kJ/mol) |
| --- | --- |
| CSCC(=O)N(C)CC(F)(F)F | 0.4 |
| CSN1CCO[C@H](C(F)(F)F)C1 | 102.3 |
| OCC[C@H]1SCN[C@@H]1C(F)(F)F | 41.0 |
| FC(F)(F)O[C@H]1CCCNSC1 | 55.2 |
| CS[C@H]1CN(C(F)(F)F)CCO1 | 60.3 |
| FC(F)(F)O[C@H]1CCCNCS1 | 56.2 |
| CN(C)CC(=S)OCC(F)(F)F | 115.5 |
| CO/C(CSC)=N/CC(F)(F)F | 68.5 |
| CSCN(C)C(=O)CC(F)(F)F | 0.0 |

### C11H15N3O5S (±1.3 kJ/mol)

| isomer | ΔH relative to the lowest isomer listed (kJ/mol) |
| --- | --- |
| O=C(O)c1[nH]ncc1NS(=O)(=O)[C@H]1CCC[C@@H]2CO[C@H]21 | 39.4 |
| O=C(O)c1[nH]ncc1NS(=O)(=O)[C@H]1CCC[C@@H]2CO[C@@H]21 | 0.0 |
| O=C(O)c1[nH]ncc1NS(=O)(=O)[C@H]1CCC[C@H]2CO[C@@H]21 | 34.8 |
| O=C(O)c1[nH]ncc1NS(=O)(=O)[C@H]1CCC[C@H]2CO[C@H]21 | 0.9 |

### C14H19NOS (±1.1 kJ/mol)

| isomer | ΔH relative to the lowest isomer listed (kJ/mol) |
| --- | --- |
| c1cncc(O[C@H]2CCCS[C@H]3CCC[C@@H]23)c1 | 16.8 |
| c1cncc(O[C@H]2CCCS[C@@H]3CCC[C@H]32)c1 | 9.1 |
| c1cncc(O[C@H]2CCCS[C@@H]3CCC[C@@H]32)c1 | 0.0 |
| c1cncc(O[C@H]2CCCS[C@H]3CCC[C@H]23)c1 | 9.3 |

### C12H23O2P (±3 kJ/mol)

| isomer | ΔH relative to the lowest isomer listed (kJ/mol) |
| --- | --- |
| CC(=O)[C@H]1CCCCC[C@@H]1[C@H](O)P(C)C | 0.0 |
| CO[C@]1(P(C)C)CCCCCC[C@H]1C=O | 107.2 |

### C12H11N (±1 kJ/mol)

| isomer | ΔH relative to the lowest isomer listed (kJ/mol) |
| --- | --- |
| C=Cc1cccc(/C=C\CC#N)c1 | 5.1 |
| C=Cc1cccc(/C=C/CC#N)c1 | 0.0 |

### C8H16NP (±0.8 kJ/mol)

| isomer | ΔH relative to the lowest isomer listed (kJ/mol) |
| --- | --- |
| CP(C)[C@H]1C=CCC[C@@H]1N | 0.0 |
| CP(C)[C@H]1C=CCC[C@H]1N | 4.6 |